## Reaction thermochemistry, computed (gas phase, 298.15 K, ±1.8 to 4 kJ/mol)

reaction: type | reaction enthalpy (kJ/mol)
O=C(O)CNc1cccc(C(F)(F)F)c1[N+](=O)[O-] + water, O → O=C(O)CNc1cccc(C(F)(F)F)c1 + nitric acid, O[N+](=O)[O-]: reverse of the nitration of the aromatic ring with nitric acid | 91.2
COC(=O)CNc1cccc(C(F)(F)F)c1 + water, O → O=C(O)CNc1cccc(C(F)(F)F)c1 + methanol, CO: reverse of the esterification with methanol | 22.3
O=C1CCOC1 + hydrogen, [H][H] → OC1CCOC1: reverse of the loss of hydrogen from the alcohol | -61.5
C1=CCOC1 + water, O → OC1CCOC1: reverse of the loss of water | -43.2
CN(C=[N+]=[N-])CCl + hydrogen chloride, Cl → CN(C)C=[N+]=[N-] + chlorine, ClCl: reverse of the chlorination of a saturated carbon | 139.6
CN(C)CO + nitrogen, N#N → CN(C)C=[N+]=[N-] + water, O: reverse of the exchange of diazo nitrogen for water | 268.6